Heats of reaction (calculated, isolated molecules, 298.15 K, ±0.8 kcal/mol)

reaction: reaction enthalpy (kcal/mol)
Clc1ccc(CSCC2CC2)cc1 + OO -> O=S(Cc1ccc(Cl)cc1)CC1CC1 + O: -52.1
Clc1ccc(CSCC2CC2)cc1 + C -> CSCC1CC1 + Cc1ccc(Cl)cc1: 4.3
Clc1ccc(CSCC2CC2)cc1 + C -> CC1CC1 + CSCc1ccc(Cl)cc1: 4.1
Clc1ccc(CSCC2CC2)cc1 + ClCl -> Clc1ccc(CSC(Cl)C2CC2)cc1 + Cl: -31.0
Clc1ccc(CSCC2CC2)cc1 + [H][H] -> CCCCSCc1ccc(Cl)cc1: -36.0
Clc1ccc(CSCC2CC2)cc1 + ClCl -> Clc1ccc(CSCC2CC2)cc1Cl + Cl: -26.7
Clc1ccc(CSCC2CC2)cc1 + O[N+](=O)[O-] -> O=[N+]([O-])c1cc(Cl)ccc1CSCC1CC1 + O: -26.7
Clc1ccc(CSCC2CC2)cc1 + O[N+](=O)[O-] -> O=[N+]([O-])c1cc(CSCC2CC2)ccc1Cl + O: -22.8
O=[N+]([O-])CNS(=O)(=O)c1cccc(O)c1 + ClCl -> O=[N+]([O-])C(Cl)NS(=O)(=O)c1cccc(O)c1 + Cl: -23.7
O=[N+]([O-])CNS(=O)(=O)c1cccc(O)c1 + 3 [H][H] -> NCNS(=O)(=O)c1cccc(O)c1 + 2 O: -105.0
O=[N+]([O-])CNS(=O)(=O)c1cccc(O)c1 + ClCl -> O=[N+]([O-])CNS(=O)(=O)c1cc(O)ccc1Cl + Cl: -25.8
O=[N+]([O-])CNS(=O)(=O)c1cccc(O)c1 + O[N+](=O)[O-] -> O=[N+]([O-])CNS(=O)(=O)c1ccc([N+](=O)[O-])c(O)c1 + O: -30.6
O=[N+]([O-])CNS(=O)(=O)c1cccc(O)c1 + O[N+](=O)[O-] -> O=[N+]([O-])CNS(=O)(=O)c1cc(O)cc([N+](=O)[O-])c1 + O: -27.4
O=[N+]([O-])CNS(=O)(=O)c1cccc(O)c1 + ClCl -> O=[N+]([O-])CNS(=O)(=O)c1ccc(Cl)c(O)c1 + Cl: -27.4